A distorted molecule, computed positions (Å), relaxed positions (Å), forces (eV/Å, ±0.009) and work on the way back, half of force times distance (eV). Atoms in the order of the SMILES, hydrogens last

# c1ccc(ON2CCN=N2)cc1

C1: at (-1.54, 0.11, -3.16); relaxed (-1.55, 0.10, -3.19); force (-0.32, -0.33, -2.24); work (0.04)
C2: at (-0.20, 0.06, -2.83); relaxed (-0.21, 0.09, -2.84); force (0.02, 0.52, 0.21); work (0.01)
C3: at (0.20, 0.11, -1.49); relaxed (0.18, 0.11, -1.50); force (-0.55, -0.19, -0.71); work (0.01)
C4: at (-0.78, 0.13, -0.54); relaxed (-0.80, 0.14, -0.52); force (-1.92, 0.07, 1.37); work (0.03)
O5: at (-0.58, 0.12, 0.86); relaxed (-0.55, 0.16, 0.84); force (1.31, 0.18, -1.31); work (0.04)
N6: at (0.84, 0.04, 1.14); relaxed (0.81, 0.07, 1.15); force (-1.60, 0.49, -0.65); work (0.03)
C7: at (0.98, -0.80, 2.28); relaxed (1.00, -0.80, 2.31); force (0.76, -0.29, 1.15); work (0.02)
C8: at (2.22, -0.15, 2.88); relaxed (2.23, -0.15, 2.90); force (-0.94, 0.37, 1.83); work (0.01)
N9: at (2.05, 1.26, 2.48); relaxed (2.07, 1.27, 2.50); force (1.99, 0.48, 2.14); work (0.04)
N10: at (1.28, 1.39, 1.58); relaxed (1.26, 1.36, 1.56); force (-1.96, -0.49, -2.09); work (0.05)
C11: at (-2.16, 0.17, -0.88); relaxed (-2.15, 0.16, -0.85); force (1.74, -0.18, 1.67); work (0.03)
C12: at (-2.52, 0.14, -2.17); relaxed (-2.52, 0.14, -2.19); force (-0.16, 0.09, -1.20); work (0.01)
H13: at (-1.86, 0.07, -4.25); relaxed (-1.84, 0.09, -4.23); force (0.53, 0.09, 1.52); work (0.02)
H14: at (0.54, 0.08, -3.61); relaxed (0.55, 0.07, -3.60); force (0.05, -0.15, 0.00); work (0.00)
H15: at (1.20, 0.11, -1.19); relaxed (1.22, 0.12, -1.22); force (1.06, -0.02, 0.12); work (0.01)
H16: at (1.10, -1.83, 2.04); relaxed (1.15, -1.82, 1.99); force (0.31, -0.39, -0.51); work (0.02)
H17: at (0.16, -0.76, 2.98); relaxed (0.13, -0.73, 2.97); force (-0.60, 0.45, 0.15); work (0.02)
H18: at (2.31, -0.17, 4.00); relaxed (2.32, -0.21, 3.98); force (-0.09, -0.23, -1.14); work (0.02)
H19: at (3.11, -0.48, 2.43); relaxed (3.15, -0.51, 2.44); force (1.24, -0.54, -0.50); work (0.03)
H20: at (-2.89, 0.17, -0.10); relaxed (-2.89, 0.18, -0.06); force (-0.31, 0.06, 0.46); work (0.01)
H21: at (-3.55, 0.16, -2.42); relaxed (-3.57, 0.15, -2.45); force (-0.57, 0.00, -0.28); work (0.01)

Sum of the work: 0.46 eV. Energy above the relaxed shape: 0.44 eV